# Electron affinities of radicals, computed (isolated molecules, 298.15 K, ±2 kJ/mol)

radical,anion,electron affinity (kJ/mol)
COP(OC)O[CH]C(N)=O,COP(OC)O[CH-]C(N)=O,159
COP(OC)OCC([NH])=O,COP(OC)OCC([NH-])=O,311